**Calculated enthalpies of homolysis of CSCS(=O)(=O)NCC(F)(F)F (gas phase, 298.15 K, from a machine-learned potential, ±0.02 eV)**

bond: radicals formed | enthalpy of homolysis (eV)
- C-F: CSCS(=O)(=O)NC[C](F)F + [F] | 5.523
- N-H: CSCS(=O)(=O)[N]CC(F)(F)F + [H] | 4.485
- C-H: CSCS(=O)(=O)N[CH]C(F)(F)F + [H] | 4.179
- C-H: [CH2]SCS(=O)(=O)NCC(F)(F)F + [H] | 4.156
- C-H: CS[CH]S(=O)(=O)NCC(F)(F)F + [H] | 4.107
- C-C: [CH2]NS(=O)(=O)CSC + F[C](F)F | 4.063
- C-N: CSCS([NH])(=O)=O + [CH2]C(F)(F)F | 3.997
- C-S: [CH3] + O=S(=O)(C[S])NCC(F)(F)F | 3.301
- C-S: C[S] + [CH2]S(=O)(=O)NCC(F)(F)F | 3.284
- N-S: CSC[S](=O)=O + [NH]CC(F)(F)F | 3.258
- C-S: [CH2]SC + O=[S](=O)NCC(F)(F)F | 2.948